## Computed electron affinities of radicals (isolated molecules, 298.15 K, ±0.7 kcal/mol)

| radical | anion | electron affinity (kcal/mol) |
| --- | --- | --- |
| CCOc1ncc2cc([CH]C(=O)c3cccs3)cc(Cl)c2n1 | CCOc1ncc2cc([CH-]C(=O)c3cccs3)cc(Cl)c2n1 | 63.2 |